Computed bond dissociation enthalpy by substituent (isolated molecules, 298.15 K, from a machine-learned potential, ±2 kJ/mol):

substituent: molecule | product | bond dissociation enthalpy (kJ/mol)
acetyl: C=CCCCCCC(C)=O | C=CC[CH]CCCC(C)=O + [H] | 415
methylthio: C=CCCCCCSC | C=CC[CH]CCCSC + [H] | 414
mercapto: C=CCCCCCS | C=CC[CH]CCCS + [H] | 416
formyl: C=CCCCCCC=O | C=CC[CH]CCCC=O + [H] | 414
ethynyl: C#CCCCCCC=C | C#CCCC[CH]CC=C + [H] | 416
chloro: C=CCCCCCCl | C=CC[CH]CCCCl + [H] | 415
acetamido: C=CCCCCCNC(C)=O | C=CC[CH]CCCNC(C)=O + [H] | 410
benzyl: C=CCCCCCCc1ccccc1 | C=CC[CH]CCCCc1ccccc1 + [H] | 415

tert-butyl: CC(C)(C)CC(O)CCO | [CH2]C(C)(C)C + O[CH]CCO | 351
trifluoromethyl: OCCC(O)CC(F)(F)F | O[CH]CCO + [CH2]C(F)(F)F | 369
methoxycarbonyl: COC(=O)CC(O)CCO | [CH2]C(=O)OC + O[CH]CCO | 355
hydroxy: OCCC(O)CO | O[CH]CCO + [CH2]O | 352
acetoxy: CC(=O)OCC(O)CCO | [CH2]OC(C)=O + O[CH]CCO | 361
benzyl: OCCC(O)CCc1ccccc1 | O[CH]CCO + [CH2]Cc1ccccc1 | 363
carbamoyl: NC(=O)CC(O)CCO | [CH2]C(N)=O + O[CH]CCO | 360
amino: NCC(O)CCO | [CH2]N + O[CH]CCO | 340

hydroxymethyl: O=C(CF)Nc1cccc(CO)c1 | O=C(CF)Nc1c[c]cc(CO)c1 + [H] | 472
methoxy: COc1cccc(NC(=O)CF)c1 | COc1c[c]cc(NC(=O)CF)c1 + [H] | 472
acetyl: CC(=O)c1cccc(NC(=O)CF)c1 | CC(=O)c1c[c]cc(NC(=O)CF)c1 + [H] | 473
trifluoromethyl: O=C(CF)Nc1cccc(C(F)(F)F)c1 | O=C(CF)Nc1c[c]cc(C(F)(F)F)c1 + [H] | 474
methyl: Cc1cccc(NC(=O)CF)c1 | Cc1c[c]cc(NC(=O)CF)c1 + [H] | 471
fluoro: O=C(CF)Nc1cccc(F)c1 | O=C(CF)Nc1c[c]cc(F)c1 + [H] | 474
acetamido: CC(=O)Nc1cccc(NC(=O)CF)c1 | CC(=O)Nc1c[c]cc(NC(=O)CF)c1 + [H] | 472
bromo: O=C(CF)Nc1cccc(Br)c1 | O=C(CF)Nc1c[c]cc(Br)c1 + [H] | 472